Heart of single atoms of F and Li, Li10F10, computed

Start (Å):
F (-0.04, 1.66, 0.07); Li (0.66, 3.13, -0.03); F (2.19, 3.94, 0.04); Li (3.68, 3.86, 0.08); F (4.92, 2.87, -0.07); Li (5.27, 1.29, -0.05); F (4.82, -0.32, 0.05); Li (3.87, -1.60, -0.14); F (2.62, -2.68, -0.01); Li (1.51, -3.80, 0.13); F (0.44, -5.18, -0.00); Li (-1.35, -3.72, 0.01); F (-2.70, -2.69, 0.02); Li (-3.89, -1.52, -0.01); F (-4.85, -0.24, 0.06); Li (-5.39, 1.26, -0.00); F (-4.96, 2.79, 0.05); Li (-3.67, 3.94, 0.00); F (-2.17, 3.92, -0.11); Li (-0.88, 3.20, -0.07)

Relaxed: Li10F10
Energy released: 4.7 eV, ±2%

Relaxed positions (Å):
F 0.00 5.91 -0.01
Li 1.66 5.58 -0.01
F 3.19 4.86 0.01
Li 4.33 3.61 0.03
F 5.15 2.13 0.03
Li 5.40 0.46 0.03
F 5.23 -1.22 0.03
Li 4.41 -2.69 0.01
F 3.23 -3.91 -0.00
Li 1.68 -4.56 0.01
F 0.01 -4.83 0.02
Li -1.66 -4.53 0.02
F -3.20 -3.85 0.03
Li -4.37 -2.62 0.02
F -5.19 -1.15 0.00
Li -5.39 0.53 -0.02
F -5.18 2.20 -0.04
Li -4.36 3.68 -0.05
F -3.20 4.91 -0.05
Li -1.66 5.61 -0.03


Table of single atoms of N, N22

Start (Å):
N -2.91 -1.85 -0.04
N -1.41 -1.85 -0.05
N -0.03 -1.93 -0.09
N 1.28 -1.94 0.01
N 2.55 -1.80 -0.11
N 2.98 -0.91 -0.03
N 2.80 0.53 -0.01
N 2.72 1.88 -0.02
N 1.51 1.70 0.03
N 0.19 1.82 0.05
N -1.22 1.86 0.07
N -2.50 1.88 0.09
N -2.79 0.77 -0.03
N -2.71 -0.59 -0.02
N -2.72 -1.83 -1.31
N -2.91 -1.97 -2.84
N -2.84 1.83 -1.38
N -2.95 1.82 -2.83
N 2.77 -1.90 -1.35
N 2.77 -1.78 -2.69
N 2.84 1.99 -1.50
N 2.77 1.83 -2.83

Relaxed: 2 N6 and 5 N2 (nitrogen)
Energy released: 1613 kcal/mol, ±2%

Relaxed positions (Å):
N -3.98 -0.98 -1.64
N -0.17 -2.46 -1.75
N 0.10 -1.63 -1.08
N 1.88 -2.93 1.68
N 2.68 -2.25 1.99
N 4.70 0.86 1.74
N 3.65 1.16 1.47
N 2.52 1.64 1.22
N 1.70 0.57 0.70
N 0.56 1.04 0.49
N -0.51 1.33 0.25
N -3.74 1.57 0.27
N -3.42 0.76 -0.45
N -2.92 -0.09 -1.22
N -3.53 -1.68 -2.56
N -3.25 -2.39 -3.40
N -4.32 1.90 -3.34
N -4.33 1.32 -4.28
N 3.66 -1.86 -1.41
N 3.97 -0.83 -1.21
N 2.96 2.50 -2.23
N 1.97 2.04 -2.14

Heated to 2200 K, 1.5 ps at each temperature: 11 N2